Calculated positions (Å), molecules relaxed and distorted. Atoms in the order of the SMILES, hydrogens last

**C/N=C(/CF)CCO**

Relaxed:
18
positions
C -0.829 -0.557 -2.018
N -1.396 -0.053 -0.772
C -0.718 -0.140 0.303
C -1.429 0.289 1.557
F -0.573 1.015 2.382
C 0.685 -0.669 0.456
C 1.739 0.441 0.423
O 1.713 1.180 -0.788
H -1.463 -0.235 -2.838
H 0.187 -0.204 -2.189
H -0.821 -1.649 -2.009
H -1.751 -0.585 2.125
H -2.285 0.908 1.307
H 0.900 -1.388 -0.332
H 0.768 -1.183 1.417
H 2.727 -0.007 0.477
H 1.613 1.100 1.282
H 0.934 1.739 -0.780

4.574 eV higher:
18
positions
C -0.929 -0.616 -1.924
N -1.474 -0.075 -0.847
C -0.727 0.008 0.367
C -1.453 0.337 1.555
F -0.496 1.054 2.464
C 0.749 -0.748 0.495
C 1.650 0.416 0.323
O 1.596 1.089 -0.718
H -1.603 -0.136 -2.911
H 0.154 -0.141 -2.174
H -0.861 -1.589 -1.947
H -1.782 -0.688 2.146
H -2.299 0.810 1.194
H 0.895 -1.415 -0.240
H 0.736 -1.264 1.442
H 2.765 -0.073 0.412
H 1.706 1.153 1.327
H 0.966 1.838 -0.840

**O/N=C(\O)CCF**

0.516 eV higher:
13
positions
O -1.893 1.830 0.731
N -1.110 1.279 -0.320
C -0.167 0.592 0.200
O -0.065 0.485 1.573
C 0.824 -0.099 -0.669
C 0.877 -1.587 -0.403
F -0.344 -2.161 -0.717
H -2.601 2.265 0.254
H -0.699 0.898 1.963
H 1.816 0.316 -0.475
H 0.564 0.092 -1.707
H 1.635 -2.060 -1.025
H 1.079 -1.793 0.646

Relaxed:
13
positions
O -1.893 1.830 0.731
N -1.110 1.279 -0.320
C -0.167 0.592 0.200
O 0.021 0.430 1.519
C 0.824 -0.099 -0.669
C 0.877 -1.587 -0.403
F -0.344 -2.161 -0.717
H -2.601 2.265 0.254
H -0.699 0.898 1.963
H 1.816 0.316 -0.475
H 0.564 0.092 -1.707
H 1.635 -2.060 -1.025
H 1.079 -1.793 0.646